Reaction enthalpies from bond strengths, computed (gas phase, 298.15 K, bond dissociation enthalpies in kcal/mol, ±0.5 kcal/mol)

CC(=O)NCC(F)F + ClCl → Cl + O=C(CCl)NCC(F)F: ΔH -26.5 kcal/mol
  broken: H-C in CC(=O)NCC(F)F 98.5, Cl-Cl in ClCl 57.8
  formed: H-Cl in Cl 103.0, C-Cl in O=C(CCl)NCC(F)F 79.8

CCN=CCN + C → CN=CCN + CC: ΔH 4.4 kcal/mol
  broken: N-C in CCN=CCN 75.4, C-H in C 104.7
  formed: N-C in CN=CCN 74.7, C-H in CC 101.0

C=CCCC(=O)Cl + BrBr → C=CCCBr + O=C(Cl)Br: ΔH 0.6 kcal/mol
  broken: C-C in C=CCCC(=O)Cl 87.5, Br-Br in BrBr 46.0
  formed: C-Br in C=CCCBr 71.2, C-Br in O=C(Cl)Br 61.7

C=CCOC(=O)NCO + [H][H] → C=CCOC(N)=O + CO: ΔH -6.2 kcal/mol
  broken: N-C in C=CCOC(=O)NCO 98.8, H-H in [H][H] 104.1
  formed: N-H in C=CCOC(N)=O 113.1, C-H in CO 96.0

CC(=S)CF + CCl → CF + CC(=S)CCl: ΔH 1.7 kcal/mol
  broken: F-C in CC(=S)CF 93.2, C-Cl in CCl 83.6
  formed: F-C in CF 110.3, C-Cl in CC(=S)CCl 64.8